Bond strengths (computed, isolated molecules, 298.15 K, machine-learned potential, ±0.02 eV)

CNC(=O)c1cccc(-c2ccccc2)c1

| bond | radicals formed | bond dissociation enthalpy (eV) |
| --- | --- | --- |
| C-N | methyl radical, [CH3] + [NH]C(=O)c1cccc(-c2ccccc2)c1 | 4.042 |
| C-H | [CH2]NC(=O)c1cccc(-c2ccccc2)c1 + hydrogen atom, [H] | 4.046 |
| C-N | C[NH] + O=[C]c1cccc(-c2ccccc2)c1 | 4.168 |
| C-C | CN[C]=O + [c]1cccc(-c2ccccc2)c1 | 4.385 |
| N-H | C[N]C(=O)c1cccc(-c2ccccc2)c1 + hydrogen atom, [H] | 4.586 |
| C-H | CNC(=O)c1[c]c(-c2ccccc2)ccc1 + hydrogen atom, [H] | 4.797 |
| C-H | CNC(=O)c1[c]ccc(-c2ccccc2)c1 + hydrogen atom, [H] | 4.815 |
| C-H | CNC(=O)c1cccc(-c2[c]cccc2)c1 + hydrogen atom, [H] | 4.883 |
| C-H | CNC(=O)c1cccc(-c2c[c]ccc2)c1 + hydrogen atom, [H] | 4.885 |
| C-H | CNC(=O)c1cc[c]c(-c2ccccc2)c1 + hydrogen atom, [H] | 4.887 |
| C-H | CNC(=O)c1c[c]cc(-c2ccccc2)c1 + hydrogen atom, [H] | 4.889 |
| C-H | CNC(=O)c1cccc(-c2cc[c]cc2)c1 + hydrogen atom, [H] | 4.898 |
| C-C | CNC(=O)c1c[c]ccc1 + phenyl radical, [c]1ccccc1 | 5.126 |

Nc1c(OC(F)(F)F)nnn1C#Cc1cccc2ncncc12

| bond | radicals formed | bond dissociation enthalpy (eV) |
| --- | --- | --- |
| C-O | Nc1c([O])nnn1C#Cc1cccc2ncncc12 + F[C](F)F | 2.995 |
| N-H | [NH]c1c(OC(F)(F)F)nnn1C#Cc1cccc2ncncc12 + hydrogen atom, [H] | 3.757 |
| C-N | NC1=C(OC(F)(F)F)N=N[N]1 + [C]#Cc1cccc2ncncc12 | 4.250 |
| C-H | Nc1c(OC(F)(F)F)nnn1C#Cc1cccc2ncn[c]c12 + hydrogen atom, [H] | 4.526 |
| C-H | Nc1c(OC(F)(F)F)nnn1C#Cc1cccc2n[c]ncc12 + hydrogen atom, [H] | 4.731 |
| C-H | Nc1c(OC(F)(F)F)nnn1C#Cc1c[c]cc2ncncc12 + hydrogen atom, [H] | 4.908 |
| C-H | Nc1c(OC(F)(F)F)nnn1C#Cc1[c]ccc2ncncc12 + hydrogen atom, [H] | 4.958 |
| C-O | Nc1[c]nnn1C#Cc1cccc2ncncc12 + [O]C(F)(F)F | 4.980 |
| C-H | Nc1c(OC(F)(F)F)nnn1C#Cc1cc[c]c2ncncc12 + hydrogen atom, [H] | 5.016 |
| C-N | amino radical, [NH2] + FC(F)(F)Oc1[c]n(C#Cc2cccc3ncncc23)nn1 | 5.045 |
| C-F | Nc1c(O[C](F)F)nnn1C#Cc1cccc2ncncc12 + fluorine atom, [F] | 5.557 |
| C-C | [C]#Cn1nnc(OC(F)(F)F)c1N + [c]1cccc2ncncc12 | 5.852 |

C[Si](C)(C)C1C=CCC=C1

| bond | radicals formed | bond dissociation enthalpy (eV) |
| --- | --- | --- |
| C-Si | C[Si](C)C + [CH]1C=CCC=C1 | 2.902 |
| C-H | C[Si](C)(C)C1C=C[CH]C=C1 + hydrogen atom, [H] | 3.215 |
| C-H | C[Si](C)(C)[C]1C=CCC=C1 + hydrogen atom, [H] | 3.291 |
| C-Si | methyl radical, [CH3] + C[Si](C)C1C=CCC=C1 | 4.011 |
| C-H | [CH2][Si](C)(C)C1C=CCC=C1 + hydrogen atom, [H] | 4.408 |
| C-H | C[Si](C)(C)C1[C]=CCC=C1 + hydrogen atom, [H] | 4.748 |
| C-H | C[Si](C)(C)C1C=[C]CC=C1 + hydrogen atom, [H] | 4.767 |

CC#CC(=N)COC(F)(F)F

| bond | radicals formed | bond dissociation enthalpy (eV) |
| --- | --- | --- |
| C-C | CC#C[C]=N + [CH2]OC(F)(F)F | 3.653 |
| C-O | [CH2]C(=N)C#CC + [O]C(F)(F)F | 3.771 |
| C-H | CC#CC(=N)[CH]OC(F)(F)F + hydrogen atom, [H] | 3.889 |
| C-H | [CH2]C#CC(=N)COC(F)(F)F + hydrogen atom, [H] | 3.896 |
| N-H | CC#CC(=[N])COC(F)(F)F + hydrogen atom, [H] | 4.114 |
| C-O | CC#CC(=N)C[O] + F[C](F)F | 4.482 |
| C-C | [C]#CC + N=[C]COC(F)(F)F | 5.387 |
| C-C | methyl radical, [CH3] + [C]#CC(=N)COC(F)(F)F | 5.522 |
| C-F | CC#CC(=N)CO[C](F)F + fluorine atom, [F] | 5.556 |

COC(=O)c1cc(S)cc(O)n1

| bond | radicals formed | bond dissociation enthalpy (eV) |
| --- | --- | --- |
| S-H | COC(=O)c1cc([S])cc(O)n1 + hydrogen atom, [H] | 3.698 |
| C-O | methyl radical, [CH3] + [O]C(=O)c1cc(S)cc(O)n1 | 3.811 |
| C-S | COC(=O)c1c[c]cc(O)n1 + sulfanyl radical, [SH] | 3.843 |
| O-H | COC(=O)c1cc(S)cc([O])n1 + hydrogen atom, [H] | 4.290 |
| C-H | [CH2]OC(=O)c1cc(S)cc(O)n1 + hydrogen atom, [H] | 4.301 |
| C-O | methoxy radical, C[O] + O=[C]c1cc(S)cc(O)n1 | 4.372 |
| C-C | CO[C]=O + Oc1cc(S)c[c]n1 | 4.394 |
| C-H | COC(=O)c1cc(S)[c]c(O)n1 + hydrogen atom, [H] | 5.001 |
| C-O | COC(=O)c1cc(S)c[c]n1 + hydroxyl radical, [OH] | 5.003 |
| C-H | COC(=O)c1[c]c(S)cc(O)n1 + hydrogen atom, [H] | 5.048 |

CC(=O)OC(C)CC(C)(C)C

| bond | radicals formed | bond dissociation enthalpy (eV) |
| --- | --- | --- |
| C-C | C[C](C)CC(C)OC(C)=O + methyl radical, [CH3] | 3.722 |
| C-C | [CH2]C(C)OC(C)=O + tert-butyl radical, C[C](C)C | 3.751 |
| C-C | C[CH]OC(C)=O + [CH2]C(C)(C)C | 3.824 |
| C-C | CC(=O)O[CH]CC(C)(C)C + methyl radical, [CH3] | 3.828 |
| C-O | CC([O])=O + C[CH]CC(C)(C)C | 3.876 |
| C-C | methyl radical, [CH3] + CC(CC(C)(C)C)O[C]=O | 4.061 |
| C-H | C[C](CC(C)(C)C)OC(C)=O + hydrogen atom, [H] | 4.240 |
| C-H | [CH2]C(=O)OC(C)CC(C)(C)C + hydrogen atom, [H] | 4.273 |
| C-H | CC(=O)OC(C)[CH]C(C)(C)C + hydrogen atom, [H] | 4.329 |
| C-O | acetyl radical, C[C]=O + CC([O])CC(C)(C)C | 4.355 |
| C-H | [CH2]C(C)(C)CC(C)OC(C)=O + hydrogen atom, [H] | 4.423 |
| C-H | [CH2]C(CC(C)(C)C)OC(C)=O + hydrogen atom, [H] | 4.471 |

CS(=O)(=O)c1ccc(F)nc1

| bond | radicals formed | bond dissociation enthalpy (eV) |
| --- | --- | --- |
| C-S | methyl radical, [CH3] + O=[S](=O)c1ccc(F)nc1 | 3.146 |
| C-S | C[S](=O)=O + Fc1cc[c]cn1 | 3.595 |
| C-H | [CH2]S(=O)(=O)c1ccc(F)nc1 + hydrogen atom, [H] | 4.527 |
| C-H | CS(=O)(=O)c1[c]nc(F)cc1 + hydrogen atom, [H] | 4.769 |
| C-H | CS(=O)(=O)c1[c]cc(F)nc1 + hydrogen atom, [H] | 4.975 |
| C-H | CS(=O)(=O)c1c[c]c(F)nc1 + hydrogen atom, [H] | 5.015 |
| C-F | CS(=O)(=O)c1cc[c]nc1 + fluorine atom, [F] | 5.483 |

FC(F)(F)Oc1ccon1

| bond | radicals formed | bond dissociation enthalpy (eV) |
| --- | --- | --- |
| C-O | F[C](F)F + [O]c1ccon1 | 3.598 |
| C-O | [O]C(F)(F)F + [c]1ccon1 | 4.840 |
| C-H | FC(F)(F)Oc1c[c]on1 + hydrogen atom, [H] | 5.176 |
| C-H | FC(F)(F)Oc1[c]con1 + hydrogen atom, [H] | 5.337 |
| C-F | fluorine atom, [F] + F[C](F)Oc1ccon1 | 5.502 |